Bonds broken and formed, calculated (isolated molecules, 298.15 K, bond dissociation enthalpies in kcal/mol, from a machine-learned potential, ±0.5 kcal/mol)

CSc1cnc(SC)nc1 + Cl -> CSc1cnc(SCCl)nc1 + [H][H]
Broken: C-H in CSc1cnc(SC)nc1 94.7, Cl-H in Cl 103.0
Formed: C-Cl in CSc1cnc(SCCl)nc1 75.7, H-H in [H][H] 104.1
ΔH = 197.7 - 179.8 = 17.9 kcal/mol

CN(C)N1CCC(C2CC2)CC1=O + [H][H] -> CNC + O=C1CC(C2CC2)CCN1
Broken: N-N in CN(C)N1CCC(C2CC2)CC1=O 68.3, H-H in [H][H] 104.1
Formed: N-H in CNC 93.8, N-H in O=C1CC(C2CC2)CCN1 107.4
ΔH = 172.4 - 201.2 = -28.8 kcal/mol